Vibrations of C[C@H]1[C@](CN)(C(F)F)CC[C@](C(=O)O)(C(F)(F)F)[C@@]1(C=O)CO, C13H18F5NO4 (computed, isolated molecules, harmonic):

Frequencies (harmonic, cm-1): 44, 61, 71, 88, 92, 99, 104, 123, 152, 158, 162, 174, 184, 208, 225, 239, 260, 264, 276, 290, 294, 317, 326, 337, 358, 371, 375, 395, 409, 416, 457, 502, 503, 516, 522, 558, 581, 591, 600, 616, 660, 673, 694, 733, 768, 808, 831, 836, 876, 901, 908, 920, 967, 985, 1024, 1032, 1045, 1070, 1085, 1093, 1101, 1104, 1121, 1138, 1144, 1147, 1177, 1190, 1200, 1204, 1218, 1225, 1242, 1268, 1297, 1305, 1318, 1363, 1373, 1381, 1384, 1393, 1409, 1415, 1417, 1420, 1422, 1427, 1438, 1447, 1499, 1502, 1511, 1517, 1529, 1530, 1672, 1765, 1810, 2987, 3059, 3063, 3065, 3068, 3073, 3097, 3110, 3115, 3134, 3138, 3149, 3153, 3176, 3523, 3607, 3757, 3804
Zero-point energy: 845.3 kJ/mol
Entropy at 298.15 K (vibrations below 60 cm^-1 counted as 60): 643.1 J/(mol K)
Rotational constants (GHz): 0.386, 0.226, 0.208